## Calculated reaction energies (isolated molecules, 298.15 K, ±0.5 to 1.1 kcal/mol)

reaction	type	heat of reaction (kcal/mol)	Gibbs energy of reaction (kcal/mol)
CN(C)c1cccc(CCO)c1 + chlorine, ClCl = CN(C)c1cc(CCO)ccc1Cl + hydrogen chloride, Cl	chlorination of the aromatic ring	-27.2	-26.1
CN(C)c1cccc(CCO)c1 = C=Cc1cccc(N(C)C)c1 + water, O	loss of water	8.0	-3.4
CN(C)c1cccc(CCO)c1 + methane, C = ethanol, CCO + Cc1cccc(N(C)C)c1	exchange of groups with methane	4.3	1.2
CN(C)c1cccc(CCO)c1 = CN(C)c1cccc(CC=O)c1 + hydrogen, [H][H]	loss of hydrogen from the alcohol	18.2	9.0
CC(CO)CCO = C=C(C)CCO + water, O	loss of water	6.6	-5.2
CC(CO)CCO = CC(C=O)CCO + hydrogen, [H][H]	loss of hydrogen from the alcohol	17.4	8.3
CC(CO)CCO + methane, C = CCC(C)CO + methanol, CO	exchange of groups with methane	7.5	4.6
CC(CO)CCO + chlorine, ClCl = CC(CO)C(Cl)CO + hydrogen chloride, Cl	chlorination of a saturated carbon	-31.0	-30.6
NCC(CC(F)(F)F)c1ccc(Cl)cc1 + chlorine, ClCl = NC(Cl)C(CC(F)(F)F)c1ccc(Cl)cc1 + hydrogen chloride, Cl	chlorination of a saturated carbon	-35.1	-33.9
NCC(CC(F)(F)F)c1ccc(Cl)cc1 + methane, C = CCC(F)(F)F + NCCc1ccc(Cl)cc1	exchange of groups with methane	1.9	-1.0
NCC(CC(F)(F)F)c1ccc(Cl)cc1 + chlorine, ClCl = NCC(CC(F)(F)F)c1ccc(Cl)cc1Cl + hydrogen chloride, Cl	chlorination of the aromatic ring	-28.6	-27.6
NCC(CC(F)(F)F)c1ccc(Cl)cc1 + methane, C = CC(CN)c1ccc(Cl)cc1 + CC(F)(F)F	exchange of groups with methane	0.6	-1.4
C#CCc1cncs1 + methane, C = acetylene, C#C + CCc1cncs1	exchange of groups with methane	4.7	4.6
C#CCc1cncs1 + methane, C = propyne, C#CC + Cc1cncs1	exchange of groups with methane	-0.4	-1.7
C#CCc1cncs1 + hydrogen, [H][H] = C=CCc1cncs1	hydrogenation of the C#C bond to C=C	-42.0	-33.2
C#CCc1cncs1 + chlorine, ClCl = C#CCc1scnc1Cl + hydrogen chloride, Cl	chlorination of the aromatic ring	-28.7	-28.1
CC(C)(C)c1cccc2ccc(CN)cc12 + chlorine, ClCl = CC(C)(C)c1cc(Cl)cc2ccc(CN)cc12 + hydrogen chloride, Cl	chlorination of the aromatic ring	-30.0	-29.4
CC(C)(C)c1cccc2ccc(CN)cc12 + nitric acid, O[N+](=O)[O-] = CC(C)(C)c1cccc2c([N+](=O)[O-])cc(CN)cc12 + water, O	nitration of the aromatic ring with nitric acid	-27.0	-25.6
CC(C)(C)c1cccc2ccc(CN)cc12 + methane, C = isobutane, CC(C)C + Cc1cccc2ccc(CN)cc12	exchange of groups with methane	-2.2	-4.7
CC(C)(C)c1cccc2ccc(CN)cc12 + chlorine, ClCl = CC(C)(C)c1cccc2ccc(C(N)Cl)cc12 + hydrogen chloride, Cl	chlorination of a saturated carbon	-34.5	-33.4
COCOC(=O)C(N)C(C)=O + chlorine, ClCl = CC(=O)C(N)C(=O)OCOCCl + hydrogen chloride, Cl	chlorination of a saturated carbon	-30.9	-29.8
COCOC(=O)C(N)C(C)=O + water, O = COCOC(=O)C(N)C(C)(O)O	hydration of the carbonyl group	-8.6	3.9
COCOC(=O)C(N)C(C)=O + methylamine, CN = CN=C(C)C(N)C(=O)OCOC + water, O	imine formation with methylamine	-0.1	0.8
COCOC(=O)C(N)C(C)=O + water, O = CC(=O)C(N)C(=O)O + COCO	hydrolysis of the C(=O)-O bond	-1.6	-2.9
C=CCOC(=O)c1cccc(S(C)(=O)=O)c1 + water, O = allyl alcohol, C=CCO + CS(=O)(=O)c1cccc(C(=O)O)c1	hydrolysis of the C(=O)-O bond	4.3	2.4
C=CCOC(=O)c1cccc(S(C)(=O)=O)c1 + hydrogen bromide, Br = CC(Br)COC(=O)c1cccc(S(C)(=O)=O)c1	addition of hydrogen bromide to the C=C bond	-20.1	-8.7
C=CCOC(=O)c1cccc(S(C)(=O)=O)c1 + chlorine, ClCl = C=CCOC(=O)c1cccc(S(=O)(=O)CCl)c1 + hydrogen chloride, Cl	chlorination of a saturated carbon	-23.2	-22.7
C=CCOC(=O)c1cccc(S(C)(=O)=O)c1 + methane, C = ethylene, C=C + CCOC(=O)c1cccc(S(C)(=O)=O)c1	exchange of groups with methane	3.2	1.9
CN(C)C1CCN(C(N)=O)C(=O)C1 + chlorine, ClCl = CN(C)C1CCN(C(N)=O)C(=O)C1Cl + hydrogen chloride, Cl	chlorination of a saturated carbon	-25.8	-24.8
CN(C)C1CCN(C(N)=O)C(=O)C1 + chlorine, ClCl = CN(CCl)C1CCN(C(N)=O)C(=O)C1 + hydrogen chloride, Cl	chlorination of a saturated carbon	-34.2	-33.5
CN(C)C1CCN(C(N)=O)C(=O)C1 + water, O = CN(C)C1CCN(C(=O)O)C(=O)C1 + ammonia, N	hydrolysis of the C(=O)-N bond	1.5	2.0
C=CCC=CC(F)(F)F + hydrogen, [H][H] = CCCC=CC(F)(F)F	hydrogenation of the C=C bond	-30.6	-22.2
C=CCC=CC(F)(F)F + hydrogen, [H][H] = C=CCCCC(F)(F)F	hydrogenation of the C=C bond	-31.8	-23.0
C=CCC=CC(F)(F)F + bromine, BrBr = C=CCC(Br)C(Br)C(F)(F)F	addition of bromine to the C=C bond	-23.4	-11.2
C=CCC=CC(F)(F)F + hydrogen chloride, Cl = CC(Cl)CC=CC(F)(F)F	addition of hydrogen chloride to the C=C bond	-17.3	-6.4
NCCc1ccco1 + methane, C = 2-ethylfuran, CCc1ccco1 + methylamine, CN	exchange of groups with methane	5.4	3.3
NCCc1ccco1 + chlorine, ClCl = NCCc1ccc(Cl)o1 + hydrogen chloride, Cl	chlorination of the aromatic ring	-26.4	-26.0
NCCc1ccco1 + nitric acid, O[N+](=O)[O-] = NCCc1cc([N+](=O)[O-])co1 + water, O	nitration of the aromatic ring with nitric acid	-27.7	-26.4
NCCc1ccco1 + nitric acid, O[N+](=O)[O-] = NCCc1occc1[N+](=O)[O-] + water, O	nitration of the aromatic ring with nitric acid	-28.6	-26.8
NCC(O)Cc1ccc([N+](=O)[O-])cc1 + chlorine, ClCl = NCC(O)Cc1ccc([N+](=O)[O-])cc1Cl + hydrogen chloride, Cl	chlorination of the aromatic ring	-27.7	-26.4
NCC(O)Cc1ccc([N+](=O)[O-])cc1 + chlorine, ClCl = NCC(O)C(Cl)c1ccc([N+](=O)[O-])cc1 + hydrogen chloride, Cl	chlorination of a saturated carbon	-28.6	-27.2
NCC(O)Cc1ccc([N+](=O)[O-])cc1 = NCC=Cc1ccc([N+](=O)[O-])cc1 + water, O	loss of water	11.3	-0.6
NCC(O)Cc1ccc([N+](=O)[O-])cc1 + nitric acid, O[N+](=O)[O-] = NCC(O)Cc1ccc([N+](=O)[O-])c([N+](=O)[O-])c1 + water, O	nitration of the aromatic ring with nitric acid	-19.5	-17.9
COC(=O)c1cc(S(C)(=O)=O)nc(C(=O)OC)n1 + nitric acid, O[N+](=O)[O-] = COC(=O)c1nc(C(=O)OC)c([N+](=O)[O-])c(S(C)(=O)=O)n1 + water, O	nitration of the aromatic ring with nitric acid	-14.1	-12.5
COC(=O)c1cc(S(C)(=O)=O)nc(C(=O)OC)n1 + chlorine, ClCl = COC(=O)c1cc(S(=O)(=O)CCl)nc(C(=O)OC)n1 + hydrogen chloride, Cl	chlorination of a saturated carbon	-22.6	-21.6
COC(=O)c1cc(S(C)(=O)=O)nc(C(=O)OC)n1 + chlorine, ClCl = COC(=O)c1nc(C(=O)OC)c(Cl)c(S(C)(=O)=O)n1 + hydrogen chloride, Cl	chlorination of the aromatic ring	-20.6	-20.0
COC(=O)c1cc(S(C)(=O)=O)nc(C(=O)OC)n1 + methane, C = COC(=O)c1cc(S(C)(=O)=O)nc(C)n1 + methyl formate, COC=O	exchange of groups with methane	-0.3	-3.1